Bonds broken and formed (calculated, gas phase, 298.15 K, bond dissociation enthalpies in kJ/mol, from a machine-learned potential, ±2 kJ/mol)

NC(=O)C(N)C(=O)NCBr + S → NC(=O)C(N)C(=O)NCS + Br
Broken: C-Br in NC(=O)C(N)C(=O)NCBr 265.8, S-H in S 380.5
Formed: C-S in NC(=O)C(N)C(=O)NCS 285.0, Br-H in Br 364.7
ΔH = 646.3 - 649.7 = -3.4 kJ/mol

CC(C)c1ccnc(C(=O)O)c1 + BrBr → CC(C)c1ccnc(Br)c1 + O=C(O)Br
Broken: C-C in CC(C)c1ccnc(C(=O)O)c1 432.0, Br-Br in BrBr 192.5
Formed: C-Br in CC(C)c1ccnc(Br)c1 325.4, C-Br in O=C(O)Br 287.7
ΔH = 624.5 - 613.1 = 11.4 kJ/mol